Computed enthalpies of isomers (isolated molecules, 298.15 K)

**C10H15ClO (±0.01 eV)**

| isomer | relative enthalpy (eV) |
| --- | --- |
| C=C[C@@H](OC/C=C/CCl)C(=C)C | 0.000 |
| C=C[C@@H](OC/C=C\CCl)C(=C)C | 0.009 |

**C11H15NO (±0.02 eV)**

| isomer | relative enthalpy (eV) |
| --- | --- |
| Cc1ccc([C@@H]2N[C@H]2CCO)cc1 | 0.000 |
| CC[C@@H]1N[C@@H]1c1ccc(OC)cc1 | 0.349 |
| CC[C@@H]1CN1c1ccc(OC)cc1 | 0.553 |
| CC[N@@]1C[C@@H]1c1ccc(OC)cc1 | 0.584 |
| CC(C)[C@@H]1C[N@@]1Oc1ccccc1 | 1.558 |

**C17H18N6S (±0.015 eV)**

| isomer | relative enthalpy (eV) |
| --- | --- |
| C(#C[C@@H]1C[C@H]2CCS[C@H]2C1)c1cnc(CNc2nccnn2)cn1 | 0.000 |
| C(#C[C@@H]1C[C@@H]2CCS[C@@H]2C1)c1cnc(CNc2nccnn2)cn1 | 0.021 |
| C(#C[C@@H]1C[C@@H]2CCS[C@H]2C1)c1cnc(CNc2nccnn2)cn1 | 0.338 |
| C(#C[C@@H]1C[C@H]2CCS[C@@H]2C1)c1cnc(CNc2nccnn2)cn1 | 0.341 |

**C2H6ClNO2S (±0.014 eV)**

| isomer | relative enthalpy (eV) |
| --- | --- |
| NS(=O)(=O)CCCl | 0.000 |
| CS(=O)(=O)NCCl | 0.152 |
| CNS(=O)(=O)CCl | 0.445 |

**C8H15N3O2S2 (±0.011 eV)**

| isomer | relative enthalpy (eV) |
| --- | --- |
| C[C@H](Cc1ncns1)N[C@H](C)S(C)(=O)=O | 0.000 |
| C[C@@H](Cc1ncns1)N[C@H](C)S(C)(=O)=O | 0.039 |

**C7H15N2P (±0.02 eV)**

| isomer | relative enthalpy (eV) |
| --- | --- |
| CP(C)C[C@@H](CN)CC#N | 0.000 |
| CP(C)[C@@H](CN)CCC#N | 0.067 |
| CN(C)C[C@@H](C#N)P(C)C | 0.508 |
| CP(C)[C@@H]1CN[C@H]2N[C@H]2C1 | 1.005 |